Reaction energies (calculated, gas phase, 298.15 K, ±0.6 kcal/mol):

reaction	reaction enthalpy (kcal/mol)	Gibbs energy of reaction (kcal/mol)	log10 K
OCCC=C=CCC1CCC1 ⇌ C=CC=C=CCC1CCC1 + O	5.7	-5.5	4.0
OCCC=C=CCC1CCC1 + O ⇌ OCCC(O)C=CCC1CCC1	-22.2	-10.4	7.6
OCCC=C=CCC1CCC1 + Cl ⇌ OCCC(Cl)C=CCC1CCC1	-25.3	-14.3	10.5
OCCC=C=CCC1CCC1 + C=CC=C ⇌ OCCC=C1CC=CCC1CC1CCC1	-50.1	-34.3	25.2
OCCCC=C=CCF ⇌ C=CCC=C=CCF + O	9.3	-2.6	1.9
OCCCC=C=CCF + ClCl ⇌ OCCC(Cl)C=C=CCF + Cl	-31.0	-30.3	22.2
OCCCC=C=CCF + C=CC=C ⇌ OCCCC1CC=CCC1=CCF	-50.1	-35.4	25.9
OCCCC=C=CCF ⇌ O=CCCC=C=CCF + [H][H]	15.8	6.9	-5.0
SC=C=CCC1CC1 + Cl ⇌ SC(Cl)C=CCC1CC1	-23.5	-12.6	9.3
SC=C=CCC1CC1 + [H][H] ⇌ SCC=CCC1CC1	-40.2	-31.3	22.9
SC=C=CCC1CC1 + [H][H] ⇌ SC=CCCC1CC1	-40.8	-31.5	23.1
SC=C=CCC1CC1 + C=CC=C ⇌ SC=C1CC=CCC1CC1CC1	-53.0	-38.0	27.8
SCC=C=CC1CO1 + [H][H] ⇌ SCCC=CC1CO1	-40.1	-31.0	22.7
SCC=C=CC1CO1 + BrBr ⇌ SCC=C(Br)C(Br)C1CO1	-38.7	-26.3	19.3
SCC=C=CC1CO1 + Cl ⇌ SCC=C(Cl)CC1CO1	-27.8	-15.8	11.6
SCC=C=CC1CO1 + C ⇌ C=C=CCS + CC1CO1	3.0	1.4	-1.0
SCC=C=Cc1ccncc1 + Br ⇌ SCCC(Br)=Cc1ccncc1	-26.1	-14.6	10.7
SCC=C=Cc1ccncc1 + [H][H] ⇌ SCCC=Cc1ccncc1	-39.6	-30.7	22.5
SCC=C=Cc1ccncc1 + C=CC=C ⇌ SCC=C1CC=CCC1c1ccncc1	-48.2	-32.8	24.1
SCC=C=Cc1ccncc1 + Br ⇌ SCC=C(Br)Cc1ccncc1	-25.7	-14.3	10.5
BrC=C=Cc1cccs1 + [H][H] ⇌ BrCC=Cc1cccs1	-44.3	-35.5	26.0
BrC=C=Cc1cccs1 + [H][H] ⇌ BrC=CCc1cccs1	-39.1	-29.7	21.8
BrC=C=Cc1cccs1 + Cl ⇌ ClC(=CBr)Cc1cccs1	-24.2	-13.1	9.6
BrC=C=Cc1cccs1 + O ⇌ OC(C=CBr)c1cccs1	-18.9	-7.3	5.3